Calculated conformers (gas phase, atoms numbered as in the SMILES, hydrogens last, from a machine-learned potential, ±0.4 kJ/mol)

CC(C)(C)[C@@]12SCNC[C@@H]1[C@@H](N)[C@@H]1NCCCC[C@]12OC(F)(F)F:

conformer	shape	energy above the lowest (kJ/mol)
1	C1-C2-C5-S6 47°; C10-C11-N12-H41 175°; C18-C19-O20-C21 4°; C19-O20-C21-F22 -89°	0.00
2	C1-C2-C5-S6 47°; C10-C11-N12-H41 -66°; C18-C19-O20-C21 -3°; C19-O20-C21-F22 45°	16.33
3	C1-C2-C5-S6 45°; C10-C11-N12-H41 -67°; C18-C19-O20-C21 -7°; C19-O20-C21-F22 43°	28.29
4	C1-C2-C5-S6 -72°; C10-C11-N12-H41 -67°; C18-C19-O20-C21 -6°; C19-O20-C21-F22 -81°	29.81
5	C1-C2-C5-S6 -60°; C10-C11-N12-H41 158°; C18-C19-O20-C21 -131°; C19-O20-C21-F22 -31°	63.63

CC(C)(C)[C@@]12SCNC[C@@H]1[C@H](N)[C@H]1NCCCC[C@]12OC(F)(F)F:

conformer	shape	energy above the lowest (kJ/mol)
1	C1-C2-C5-S6 66°; C10-C11-N12-H41 -64°; C18-C19-O20-C21 -105°; C19-O20-C21-F22 -168°; C2 on C5 axial; C19 on C5 axial; C11 on C10 axial	0.00
2	C1-C2-C5-S6 -169°; C10-C11-N12-H41 75°; C18-C19-O20-C21 -105°; C19-O20-C21-F22 -51°; C2 on C5 axial; C19 on C5 axial; C11 on C10 axial; hydrogen bond N12-H···N8 2.27 Å	1.92
3	C1-C2-C5-S6 -46°; C10-C11-N12-H41 80°; C18-C19-O20-C21 -119°; C19-O20-C21-F22 101°; C2 on C5 axial; C19 on C5 axial; C11 on C10 axial; hydrogen bond N8-H···N12 2.22 Å	5.67
4	C1-C2-C5-S6 57°; C10-C11-N12-H41 -56°; C18-C19-O20-C21 21°; C19-O20-C21-F22 147°	18.22

FC(F)(F)Oc1cccc(Cc2ncon2)c1:

conformer	shape	energy above the lowest (kJ/mol)
1	F1-C2-O5-C6 179°; C2-O5-C6-C7 91°; C9-C10-C11-C12 93°; C10-C11-C12-N13 67°	0.00
2	F1-C2-O5-C6 180°; C2-O5-C6-C7 92°; C9-C10-C11-C12 -85°; C10-C11-C12-N13 -67°	0.22
3	F1-C2-O5-C6 -63°; C2-O5-C6-C7 86°; C9-C10-C11-C12 82°; C10-C11-C12-N13 -66°	0.41
4	F1-C2-O5-C6 -178°; C2-O5-C6-C7 175°; C9-C10-C11-C12 -103°; C10-C11-C12-N13 69°	1.83
5	F1-C2-O5-C6 -63°; C2-O5-C6-C7 -175°; C9-C10-C11-C12 -92°; C10-C11-C12-N13 68°	2.03

C=C[C@@H](C)O[C@](O)(c1ncccn1)C(C)(C)OC:

conformer	shape	energy above the lowest (kJ/mol)
1	C1-C2-C3-C4 113°; C2-C3-O5-C6 83°; C3-O5-C6-O7 53°; O5-C6-O7-H26 -128°; O5-C6-C8-N9 126°; hydrogen bond O7-H···N9 1.89 Å	0.00
2	C1-C2-C3-C4 -127°; C2-C3-O5-C6 132°; C3-O5-C6-O7 54°; O5-C6-O7-H26 -125°; O5-C6-C8-N9 131°; hydrogen bond O7-H···N9 1.89 Å	3.05
3	C1-C2-C3-C4 116°; C2-C3-O5-C6 77°; C3-O5-C6-O7 50°; O5-C6-O7-H26 -131°; O5-C6-C8-N9 134°; hydrogen bond O7-H···N9 1.92 Å	3.23
4	C1-C2-C3-C4 6°; C2-C3-O5-C6 133°; C3-O5-C6-O7 58°; O5-C6-O7-H26 -141°; O5-C6-C8-N9 -36°; hydrogen bond O7-H···N13 1.98 Å	5.50
5	C1-C2-C3-C4 116°; C2-C3-O5-C6 80°; C3-O5-C6-O7 50°; O5-C6-O7-H26 -123°; O5-C6-C8-N9 -52°; hydrogen bond O7-H···N13 1.90 Å	7.61